Deprotonation enthalpies of O=C(O)N1CCN(S)CC1 (computed, gas phase, 298.15 K, ±0.5 kcal/mol):

| ion formed | atom | deprotonation enthalpy (kcal/mol) |
| --- | --- | --- |
| O=C([O-])N1CCN(S)CC1 | O | 340.1 |
| O=C(O)N1CCN([S-])CC1 | S | 346.7 |